## Calculated effects of one substituent (isolated molecules, 298.15 K, ±1.9 kJ/mol)

### Bond dissociation enthalpy

{"substituent": "amino", "molecule": "NCC(O)S", "product": "[CH2]N + O[CH]S", "bond_dissociation_enthalpy_kj_per_mol": 332.2}
{"substituent": "vinyl", "molecule": "C=CCC(O)S", "product": "[CH2]C=C + O[CH]S", "bond_dissociation_enthalpy_kj_per_mol": 294.3}
{"substituent": "fluoro", "molecule": "OC(S)CF", "product": "O[CH]S + [CH2]F", "bond_dissociation_enthalpy_kj_per_mol": 355.9}
{"substituent": "hydroxy", "molecule": "OCC(O)S", "product": "[CH2]O + O[CH]S", "bond_dissociation_enthalpy_kj_per_mol": 348.0}
{"substituent": "cyano", "molecule": "N#CCC(O)S", "product": "[CH2]C#N + O[CH]S", "bond_dissociation_enthalpy_kj_per_mol": 321.4}

{"substituent": "cyano", "molecule": "CC(=O)OC(C)CC#N", "product": "CC([O])=O + C[CH]CC#N", "bond_dissociation_enthalpy_kj_per_mol": 379.6}
{"substituent": "fluoromethyl", "molecule": "CC(=O)OC(C)CCF", "product": "CC([O])=O + C[CH]CCF", "bond_dissociation_enthalpy_kj_per_mol": 378.5}
{"substituent": "4-cyanophenyl", "molecule": "CC(=O)OC(C)Cc1ccc(C#N)cc1", "product": "CC([O])=O + C[CH]Cc1ccc(C#N)cc1", "bond_dissociation_enthalpy_kj_per_mol": 380.3}
{"substituent": "ethynyl", "molecule": "C#CCC(C)OC(C)=O", "product": "C#CC[CH]C + CC([O])=O", "bond_dissociation_enthalpy_kj_per_mol": 379.8}
{"substituent": "mercapto", "molecule": "CC(=O)OC(C)CS", "product": "CC([O])=O + C[CH]CS", "bond_dissociation_enthalpy_kj_per_mol": 373.0}

### Deprotonation enthalpy

{"substituent": "carboxy", "molecule": "O=CCCCC(=O)O", "product": "O=CCC[CH-]C(=O)O", "deprotonation_enthalpy_kj_per_mol": 1513.1}
{"substituent": "cyano", "molecule": "N#CCCCC=O", "product": "N#C[CH-]CCC=O", "deprotonation_enthalpy_kj_per_mol": 1544.1}
{"substituent": "carbamoyl", "molecule": "NC(=O)CCCC=O", "product": "NC(=O)[CH-]CCC=O", "deprotonation_enthalpy_kj_per_mol": 1535.7}
{"substituent": "nitro", "molecule": "O=CCCC[N+](=O)[O-]", "product": "O=CCC[CH-][N+](=O)[O-]", "deprotonation_enthalpy_kj_per_mol": 1462.8}
{"substituent": "acetyl", "molecule": "CC(=O)CCCC=O", "product": "CC(=O)[CH-]CCC=O", "deprotonation_enthalpy_kj_per_mol": 1501.8}